# Conformers (computed, gas phase, atoms numbered as in the SMILES, hydrogens last, ±0.004 eV)

## CCO[C@H]1CCC[C@H]2NCC[C@@]3(N(C)C)NCC[C@]213

| conformer | shape | relative energy (eV) |
| --- | --- | --- |
| 1 | C1-C2-O3-C4 179°; C2-O3-C4-C5 91°; C11-C12-N13-C14 -57°; O3 on C4 equatorial; N9 on C8 equatorial; C18 on C19 axial; C12 on C19 equatorial; C7 on C8 equatorial; N13 on C12 axial; N16 on C12 equatorial; C18 on C19 axial; C4 on C19 equatorial; hydrogen bond N16-H···O3 2.18 Å | 0.000 |
| 2 | C1-C2-O3-C4 86°; C2-O3-C4-C5 81°; C11-C12-N13-C14 68°; O3 on C4 equatorial; N9 on C8 equatorial; C18 on C19 axial; C12 on C19 equatorial; C7 on C8 equatorial; N13 on C12 axial; N16 on C12 equatorial; C18 on C19 axial; C4 on C19 equatorial; hydrogen bond N16-H···O3 2.17 Å | 0.067 |
| 3 | C1-C2-O3-C4 -71°; C2-O3-C4-C5 106°; C11-C12-N13-C14 -58°; O3 on C4 equatorial; N9 on C8 equatorial; C18 on C19 axial; C12 on C19 equatorial; C7 on C8 equatorial; N13 on C12 axial; N16 on C12 equatorial; C18 on C19 axial; C4 on C19 equatorial; hydrogen bond N16-H···O3 2.21 Å | 0.069 |
| 4 | C1-C2-O3-C4 176°; C2-O3-C4-C5 108°; C11-C12-N13-C14 -49°; O3 on C4 equatorial; N9 on C8 equatorial; C18 on C19 axial; C12 on C19 equatorial; C7 on C8 equatorial; N13 on C12 axial; N16 on C12 equatorial; C18 on C19 axial; C4 on C19 equatorial | 0.202 |
| 5 | C1-C2-O3-C4 -179°; C2-O3-C4-C5 86°; C11-C12-N13-C14 -65° | 0.223 |

## CCO[C@H]1CCC[C@H]2NCC[C@@]3(N(C)C)NCC[C@@]213

| conformer | shape | relative energy (eV) |
| --- | --- | --- |
| 1 | C1-C2-O3-C4 -178°; C2-O3-C4-C5 93°; C11-C12-N13-C14 -151°; O3 on C4 axial; N9 on C8 axial; C18 on C19 axial; C12 on C19 equatorial; C7 on C8 equatorial; N13 on C12 axial; N16 on C12 equatorial; C18 on C19 equatorial; C4 on C19 axial; hydrogen bond N9-H···O3 2.11 Å | 0.000 |
| 2 | C1-C2-O3-C4 -179°; C2-O3-C4-C5 94°; C11-C12-N13-C14 50°; O3 on C4 axial; N9 on C8 axial; C18 on C19 axial; C12 on C19 equatorial; C7 on C8 equatorial; N13 on C12 axial; N16 on C12 equatorial; C18 on C19 equatorial; C4 on C19 axial; hydrogen bond N9-H···O3 2.13 Å | 0.031 |
| 3 | C1-C2-O3-C4 87°; C2-O3-C4-C5 86°; C11-C12-N13-C14 50°; O3 on C4 axial; N9 on C8 axial; C18 on C19 axial; C12 on C19 equatorial; C7 on C8 equatorial; N13 on C12 axial; N16 on C12 equatorial; C18 on C19 equatorial; C4 on C19 axial; hydrogen bond N9-H···O3 2.12 Å | 0.080 |
| 4 | C1-C2-O3-C4 -75°; C2-O3-C4-C5 112°; C11-C12-N13-C14 50°; O3 on C4 axial; N9 on C8 axial; C18 on C19 axial; C12 on C19 equatorial; C7 on C8 equatorial; N13 on C12 axial; N16 on C12 equatorial; C18 on C19 equatorial; C4 on C19 axial; hydrogen bond N9-H···O3 2.15 Å | 0.082 |

## CCO[C@H]1CCC[C@H]2NCN[C@@H](N[C@@H]3CCO[C@@H]3CO)[C@H]21

| conformer | shape | relative energy (eV) |
| --- | --- | --- |
| 1 | C1-C2-O3-C4 170°; C2-O3-C4-C5 68°; N11-C12-N13-C14 -59°; C12-N13-C14-C15 -69°; O17-C18-C19-O20 166°; hydrogen bond N11-H···O3 2.11 Å; hydrogen bond N13-H···O3 2.19 Å; hydrogen bond N13-H···O20 2.28 Å | 0.000 |
| 2 | C1-C2-O3-C4 -177°; C2-O3-C4-C5 160°; N11-C12-N13-C14 -65°; C12-N13-C14-C15 -124°; O17-C18-C19-O20 -177°; hydrogen bond O20-H···N11 1.89 Å | 0.004 |
| 3 | C1-C2-O3-C4 -83°; C2-O3-C4-C5 154°; N11-C12-N13-C14 -66°; C12-N13-C14-C15 -63°; O17-C18-C19-O20 -58°; hydrogen bond N13-H···O20 2.23 Å | 0.037 |
| 4 | C1-C2-O3-C4 -82°; C2-O3-C4-C5 155°; N11-C12-N13-C14 -71°; C12-N13-C14-C15 -88°; O17-C18-C19-O20 -51°; hydrogen bond N13-H···O20 2.14 Å; hydrogen bond O20-H···O17 2.21 Å | 0.068 |
| 5 | C1-C2-O3-C4 -80°; C2-O3-C4-C5 157°; N11-C12-N13-C14 -63°; C12-N13-C14-C15 -148°; O17-C18-C19-O20 -178°; hydrogen bond N13-H···O3 2.07 Å; hydrogen bond O20-H···N13 1.91 Å | 0.081 |

## CCO[C@H]1CCC[C@H]2NSC[C@H]21

| conformer | shape | relative energy (eV) |
| --- | --- | --- |
| 1 | C1-C2-O3-C4 170°; C2-O3-C4-C5 73°; O3 on C4 axial; N9 on C8 axial; C11 on C12 equatorial; hydrogen bond N9-H···O3 2.21 Å | 0.000 |
| 2 | C1-C2-O3-C4 179°; C2-O3-C4-C5 82°; O3 on C4 axial; N9 on C8 axial; C11 on C12 equatorial; hydrogen bond N9-H···O3 2.21 Å | 0.001 |
| 3 | C1-C2-O3-C4 -176°; C2-O3-C4-C5 166°; O3 on C4 equatorial; N9 on C8 equatorial; C11 on C12 axial | 0.037 |
| 4 | C1-C2-O3-C4 177°; C2-O3-C4-C5 75°; O3 on C4 equatorial; N9 on C8 equatorial; C11 on C12 axial | 0.046 |
| 5 | C1-C2-O3-C4 -84°; C2-O3-C4-C5 156°; O3 on C4 equatorial; N9 on C8 equatorial; C11 on C12 axial | 0.100 |

## CCO[C@H]1CCC[C@@H]2NSC[C@H]21

| conformer | shape | relative energy (eV) |
| --- | --- | --- |
| 1 | C1-C2-O3-C4 173°; C2-O3-C4-C5 75°; O3 on C4 axial; N9 on C8 equatorial; C11 on C12 equatorial | 0.000 |
| 2 | C1-C2-O3-C4 179°; C2-O3-C4-C5 80°; O3 on C4 axial; N9 on C8 equatorial; C11 on C12 equatorial | 0.001 |
| 3 | C1-C2-O3-C4 85°; C2-O3-C4-C5 89°; O3 on C4 axial; N9 on C8 equatorial; C11 on C12 equatorial | 0.044 |
| 4 | C1-C2-O3-C4 176°; C2-O3-C4-C5 77°; O3 on C4 axial; N9 on C8 equatorial; C11 on C12 equatorial | 0.157 |
| 5 | C1-C2-O3-C4 -72°; C2-O3-C4-C5 115°; O3 on C4 axial; N9 on C8 equatorial; C11 on C12 equatorial | 0.222 |

## CCO[C@H]1CCC[C@H]2OCC[C@H]3CON(C(C)C)[C@]321

| conformer | shape | relative energy (eV) |
| --- | --- | --- |
| 1 | C1-C2-O3-C4 -180°; C2-O3-C4-C5 77°; O14-N15-C16-C17 73° | 0.000 |
| 2 | C1-C2-O3-C4 84°; C2-O3-C4-C5 80°; O14-N15-C16-C17 73° | 0.050 |
| 3 | C1-C2-O3-C4 -180°; C2-O3-C4-C5 74°; O14-N15-C16-C17 154° | 0.088 |
| 4 | C1-C2-O3-C4 -73°; C2-O3-C4-C5 119°; O14-N15-C16-C17 133° | 0.179 |
| 5 | C1-C2-O3-C4 170°; C2-O3-C4-C5 143°; O14-N15-C16-C17 -167° | 0.194 |